Calculated bonds broken and formed (isolated molecules, 298.15 K, bond dissociation enthalpies in kJ/mol, ±3 kJ/mol)

CCCNC(=O)c1cccc(CN)c1 + O (water) → CCCNC(=O)c1cccc(CO)c1 + N (ammonia)
Broken: C-N in CCCNC(=O)c1cccc(CN)c1 308.4, O-H in O (water) 496.4
Formed: C-O in CCCNC(=O)c1cccc(CO)c1 341.5, N-H in N (ammonia) 448.6
ΔH = 804.8 - 790.1 = 14.7 kJ/mol

CCCNC(=O)c1cccc(Cl)c1 + N (ammonia) → NC(=O)c1cccc(Cl)c1 + CCCN
Broken: C-N in CCCNC(=O)c1cccc(Cl)c1 405.0, N-H in N (ammonia) 448.6
Formed: C-N in NC(=O)c1cccc(Cl)c1 411.8, N-H in CCCN 415.7
ΔH = 853.6 - 827.5 = 26.1 kJ/mol

CCCNC(=O)c1cccc(F)c1 + CCl (chloromethane) → CNC(=O)c1cccc(F)c1 + CCCCl
Broken: N-C in CCCNC(=O)c1cccc(F)c1 397.6, C-Cl in CCl (chloromethane) 349.7
Formed: N-C in CNC(=O)c1cccc(F)c1 391.2, C-Cl in CCCCl 356.2
ΔH = 747.3 - 747.4 = -0.1 kJ/mol

CCCNC(=O)c1cccc(NC(C)=O)c1 + F (hydrogen fluoride) → CC(=O)Nc1cccc(C(=O)NCF)c1 + CC (ethane)
Broken: C-C in CCCNC(=O)c1cccc(NC(C)=O)c1 343.9, F-H in F (hydrogen fluoride) 570.3
Formed: C-F in CC(=O)Nc1cccc(C(=O)NCF)c1 453.2, C-H in CC (ethane) 422.8
ΔH = 914.2 - 876.0 = 38.2 kJ/mol